# Electron affinities of radicals (calculated, gas phase, 298.15 K, from a machine-learned potential, ±2 kJ/mol)

radical: anion, electron affinity (kJ/mol)
NC(=O)c1cccc(C(=O)[CH]O)c1: NC(=O)c1cccc(C(=O)[CH-]O)c1, 196.1
NC(=O)c1cccc(C(=O)[CH]F)c1: NC(=O)c1cccc(C(=O)[CH-]F)c1, 225.9
NC(=O)c1cccc(C(=O)[CH]Cl)c1: NC(=O)c1cccc(C(=O)[CH-]Cl)c1, 246.6
NC(=O)c1cccc(C(=O)C[O])c1: NC(=O)c1cccc(C(=O)C[O-])c1, 275.8
[NH]C(=O)c1cccc(C(=O)CCl)c1: [NH-]C(=O)c1cccc(C(=O)CCl)c1, 326.4
[NH]C(=O)c1cccc(C(=O)CO)c1: [NH-]C(=O)c1cccc(C(=O)CO)c1, 334.8
[NH]C(=O)c1cccc(C(=O)CF)c1: [NH-]C(=O)c1cccc(C(=O)CF)c1, 335.5